Isomers (calculated, gas phase, 298.15 K)

C5H7F3OS2 (±0.2 kcal/mol)

isomer	enthalpy above the lowest of these (kcal/mol)
CCS[C@@H]1S[C@@H]1OC(F)(F)F	2.5
CCS[C@@H]1S[C@H]1OC(F)(F)F	0.0

C10H11NO3 (±0.6 kcal/mol)

isomer	enthalpy above the lowest of these (kcal/mol)
CC(=O)Nc1cccc(OC(C)=O)c1	0.0
COC(=O)c1ncccc1CC(C)=O	17.2

C8H12ClN5O3S (±0.3 kcal/mol)

isomer	enthalpy above the lowest of these (kcal/mol)
N[C@@H]1CC[C@@](N[C@@H](Cl)c2nnc(S)o2)([N+](=O)[O-])C1	0.6
N[C@@H]1CC[C@](N[C@@H](Cl)c2nnc(S)o2)([N+](=O)[O-])C1	1.6
N[C@@H]1CC[C@@](N[C@H](Cl)c2nnc(S)o2)([N+](=O)[O-])C1	0.0
N[C@@H]1CC[C@](N[C@H](Cl)c2nnc(S)o2)([N+](=O)[O-])C1	0.8

C10H17NO (±0.2 kcal/mol)

isomer	enthalpy above the lowest of these (kcal/mol)
CC(=O)N1CC[C@@H]2CCCC[C@H]21	1.3
CC(=O)N1CC[C@@H]2CCCC[C@@H]21	0.0

C4H6O5S (±0.2 kcal/mol)

isomer	enthalpy above the lowest of these (kcal/mol)
CS(=O)(=O)/C=C/C(=O)OO	0.0
CS(=O)(=O)/C=C\C(=O)OO	4.7

C18H35N3Si (±0.3 kcal/mol)

isomer	enthalpy above the lowest of these (kcal/mol)
CC(C)[C@@H]1CNC[C@@]1(N)C#C[C@H]1CC[C@H]([Si](C)(C)C)CCN1	2.9
CC(C)[C@@H]1CNC[C@@]1(N)C#C[C@@H]1CC[C@@H]([Si](C)(C)C)CCN1	0.0
CC(C)[C@@H]1CNC[C@@]1(N)C#C[C@@H]1CC[C@H]([Si](C)(C)C)CCN1	1.2
CC(C)[C@@H]1CNC[C@@]1(N)C#C[C@H]1CC[C@@H]([Si](C)(C)C)CCN1	1.3